Calculated isomers (gas phase, 298.15 K)

C11H13NO (±0.01 eV)

isomer,relative enthalpy (eV)
C/C(=C/C(N)=O)Cc1ccccc1,0.000
C/C(=C\C(N)=O)Cc1ccccc1,0.029

C13H14BN5O4 (±0.014 eV)

isomer,relative enthalpy (eV)
O/N=C\c1cc(OCNB(O)O)c(/C=C/c2ccccn2)nn1,0.000
O/N=C/c1cc(OCNB(O)O)c(/C=C/c2ccccn2)nn1,0.132
O/N=C\c1cc(OCNB(O)O)c(/C=C\c2ccccn2)nn1,0.211
O/N=C/c1cc(OCNB(O)O)c(/C=C\c2ccccn2)nn1,0.225

C10H21NO2 (±0.01 eV)

isomer,relative enthalpy (eV)
CC(C)(C)C[C@@H]1CCN[C@@H](O)CO1,0.000
CC(C)(C)C[C@@H]1CCN[C@H](O)CO1,0.085

C4H8O2S2 (±0.008 eV)

isomer,relative enthalpy (eV)
CS(=O)(=O)/C=C/CS,0.000
CS(=O)(=O)/C=C\CS,0.061

C20H30S2 (±0.014 eV)

isomer,relative enthalpy (eV)
C[C@@H](c1ccccc1)[C@@H]1SCCCC[C@@H]2CCCCCS[C@@H]21,0.000
C[C@@H](c1ccccc1)[C@@H]1SCCCC[C@H]2CCCCCS[C@@H]21,0.046
C[C@@H](c1ccccc1)[C@@H]1SCCCC[C@H]2CCCCCS[C@H]21,0.061
C[C@@H](c1ccccc1)[C@@H]1SCCCC[C@@H]2CCCCCS[C@H]21,0.105

C7H11NO2 (±0.02 eV)

isomer,relative enthalpy (eV)
C=C(C)CC(=N)CC(=O)O,0.000
C=CC[C@@H](CC=O)C(N)=O,0.087
C=C(C)[C@@H]1O[C@@H]1NC(C)=O,0.939
C=CN[C@@H](C=C)C(=O)OC,1.060
C=CN1CCO[C@@H](C=O)C1,1.453
N#C[C@@H](CCCO)[C@H]1CO1,1.501

C13H16O (±0.03 eV)

isomer,relative enthalpy (eV)
C[C@@H]1C[C@H](c2ccccc2)CCC1=O,0.000
CCCC(=O)/C=C/c1ccc(C)cc1,0.577
O=C(Cc1ccccc1)CC1CCC1,1.090
C=C(C)C/C(O)=C/Cc1ccccc1,1.183
C=CC[C@@H](O)/C=C/c1ccc(C)cc1,1.365
CC(C)(C)C#CCOc1ccccc1,2.265

C6H9N3O (±0.02 eV)

isomer,relative enthalpy (eV)
CC(=O)Nc1ccc(N)[nH]1,0.000
N#C[C@@H]1CC(=O)N(CN)C1,0.239
NCc1nccc(CO)n1,0.569
N#CN1CC[C@@H](N)CC1=O,0.570
N#CN1C[C@@H](CN)CC1=O,0.624